Effects of one substituent, computed (isolated molecules, 298.15 K, from a machine-learned potential, ±0.02 eV)

Bond dissociation enthalpy:

substituent: molecule | product | bond dissociation enthalpy (eV)
methoxy: COCCOCOCOC | COCCO[CH]OCOC + [H] | 4.212
4-fluorophenyl: COCCOCOCc1ccc(F)cc1 | COCCO[CH]OCc1ccc(F)cc1 + [H] | 4.238
H: COCCOCOC | CO[CH]OCCOC + [H] | 4.242
difluoromethyl: COCCOCOCC(F)F | COCCO[CH]OCC(F)F + [H] | 4.265
carboxy: COCCOCOCC(=O)O | COCCO[CH]OCC(=O)O + [H] | 4.272
chloro: COCCOCOCCl | COCCO[CH]OCCl + [H] | 4.329

substituent: molecule | product | bond dissociation enthalpy (eV)
methoxy: COCCOCOCOC | [CH2]COC + COCOC[O] | 3.650
carboxy: COCCOCOCC(=O)O | [CH2]COC + [O]COCC(=O)O | 3.659
chloro: COCCOCOCCl | [CH2]COC + [O]COCCl | 3.672
4-fluorophenyl: COCCOCOCc1ccc(F)cc1 | [CH2]COC + [O]COCc1ccc(F)cc1 | 3.679
difluoromethyl: COCCOCOCC(F)F | [CH2]COC + [O]COCC(F)F | 3.686
H: COCCOCOC | [CH2]COC + COC[O] | 3.695

Deprotonation enthalpy:

substituent: molecule | product | deprotonation enthalpy (eV)
acetyl: CC(=O)CC(=O)CP(C)C | CC(=O)CC(=O)[CH-]P(C)C | 15.008
4-chlorophenyl: CP(C)CC(=O)Cc1ccc(Cl)cc1 | CP(C)[CH-]C(=O)Cc1ccc(Cl)cc1 | 15.076
hydroxymethyl: CP(C)CC(=O)CCO | CP(C)[CH-]C(=O)CCO | 15.115
methoxycarbonyl: COC(=O)CC(=O)CP(C)C | COC(=O)CC(=O)[CH-]P(C)C | 15.156
2-furyl: CP(C)CC(=O)Cc1ccco1 | CP(C)[CH-]C(=O)Cc1ccco1 | 15.206
methylthio: CSCC(=O)CP(C)C | CSCC(=O)[CH-]P(C)C | 15.221
H: CC(=O)CP(C)C | CC(=O)[CH-]P(C)C | 15.410